Computed bonds broken and formed (gas phase, 298.15 K, bond dissociation enthalpies in kcal/mol, ±0.5 kcal/mol)

Cc1ccc(C)cc1 + CCl → C + Cc1ccc(C)c(Cl)c1; broken H-C in Cc1ccc(C)cc1 112.3, C-Cl in CCl 83.6; formed H-C in C 104.7, C-Cl in Cc1ccc(C)c(Cl)c1 97.7; ΔH 195.9 - 202.4 = -6.5 kcal/mol